Conformers (computed, isolated molecules, atoms numbered as in the SMILES, hydrogens last, ±0.1 kcal/mol)

**CO[C@@H]1c2cnn(C)c2[C@@]2(Br)C[C@H](CF)[C@@H](C(F)(F)F)[C@H]12**

conformer,shape,ΔE (kcal/mol)
1,C1-O2-C3-C4 -71°; C12-C13-C14-F15 63°; C13-C16-C17-F18 59°,0.00
2,C1-O2-C3-C4 -70°; C12-C13-C14-F15 177°; C13-C16-C17-F18 173°,1.89
3,C1-O2-C3-C4 -71°; C12-C13-C14-F15 -61°; C13-C16-C17-F18 178°,2.68
4,C1-O2-C3-C4 -173°; C12-C13-C14-F15 -62°; C13-C16-C17-F18 58°,4.71

**CO[C@@H]1c2cnn(C)c2[C@@]2(Br)C[C@H](CF)[C@H](C(F)(F)F)[C@H]12**

conformer,shape,ΔE (kcal/mol)
1,C1-O2-C3-C4 -72°; C12-C13-C14-F15 61°; C13-C16-C17-F18 176°,0.00
2,C1-O2-C3-C4 -72°; C12-C13-C14-F15 148°; C13-C16-C17-F18 56°,1.95
3,C1-O2-C3-C4 50°; C12-C13-C14-F15 61°; C13-C16-C17-F18 179°,3.87
4,C1-O2-C3-C4 -70°; C12-C13-C14-F15 -62°; C13-C16-C17-F18 169°,4.48

**SC/C=C/c1cccc(Br)c1**

conformer,shape,ΔE (kcal/mol)
1,H12-S1-C2-C3 57°; S1-C2-C3-C4 -117°; C3-C4-C5-C6 166°,0.00
2,H12-S1-C2-C3 57°; S1-C2-C3-C4 -117°; C3-C4-C5-C6 -13°,0.00
3,H12-S1-C2-C3 68°; S1-C2-C3-C4 114°; C3-C4-C5-C6 -165°,1.12
4,H12-S1-C2-C3 69°; S1-C2-C3-C4 115°; C3-C4-C5-C6 17°,1.18
5,H12-S1-C2-C3 162°; S1-C2-C3-C4 112°; C3-C4-C5-C6 167°,1.26

**CC(=O)OCOC(=O)OCc1ccco1**

conformer,shape,ΔE (kcal/mol)
1,C1-C2-O4-C5 -178°; C2-O4-C5-O6 84°; O4-C5-O6-C7 82°; C5-O6-C7-O8 4°; O6-C7-O9-C10 -176°,0.00
2,C1-C2-O4-C5 -177°; C2-O4-C5-O6 82°; O4-C5-O6-C7 -178°; C5-O6-C7-O8 -2°; O6-C7-O9-C10 176°,1.01
3,C1-C2-O4-C5 177°; C2-O4-C5-O6 -83°; O4-C5-O6-C7 175°; C5-O6-C7-O8 2°; O6-C7-O9-C10 177°,1.09
4,C1-C2-O4-C5 -177°; C2-O4-C5-O6 179°; O4-C5-O6-C7 -81°; C5-O6-C7-O8 -3°; O6-C7-O9-C10 180°,1.62
5,C1-C2-O4-C5 -177°; C2-O4-C5-O6 83°; O4-C5-O6-C7 83°; C5-O6-C7-O8 5°; O6-C7-O9-C10 -179°,1.75